**Bond dissociation enthalpies, computed (isolated molecules, 298.15 K, some bonds left out, ±0.5 kcal/mol)**

CP(C)c1c[nH]nn1

| bond | radicals formed | bond dissociation enthalpy (kcal/mol) |
| --- | --- | --- |
| C-P | methyl radical ([CH3]) + C[P]c1c[nH]nn1 | 71.7 |
| C-P | C[P]C + [c]1c[nH]nn1 | 94.6 |
| C-H | [CH2]P(C)c1c[nH]nn1 + hydrogen atom ([H]) | 99.0 |
| C-H | CP(C)c1[c][nH]nn1 + hydrogen atom ([H]) | 121.6 |

CP(C)c1cc(Br)nnc1NN

| bond | radicals formed | bond dissociation enthalpy (kcal/mol) |
| --- | --- | --- |
| N-N | CP(C)c1cc(Br)nnc1[NH] + amino radical ([NH2]) | 59.5 |
| C-P | methyl radical ([CH3]) + C[P]c1cc(Br)nnc1NN | 71.6 |
| N-H | CP(C)c1cc(Br)nnc1[N]N + hydrogen atom ([H]) | 74.7 |
| C-Br | CP(C)c1c[c]nnc1NN + bromine atom ([Br]) | 78.3 |
| N-H | CP(C)c1cc(Br)nnc1N[NH] + hydrogen atom ([H]) | 82.9 |
| C-P | C[P]C + NNc1[c]cc(Br)nn1 | 86.3 |
| C-N | CP(C)c1[c]nnc(Br)c1 + [NH]N | 87.6 |
| C-H | [CH2]P(C)c1cc(Br)nnc1NN + hydrogen atom ([H]) | 98.6 |
| C-H | CP(C)c1[c]c(Br)nnc1NN + hydrogen atom ([H]) | 111.3 |